Computed conformers (isolated molecules, atoms numbered as in the SMILES, hydrogens last, from a machine-learned potential, ±0.1 kcal/mol)

NC(=O)COCOCc1ccc([N+](=O)[O-])cc1:

conformer: shape | energy above the lowest (kcal/mol)
- 1: H18-N1-C2-O3 -176°; N1-C2-C4-O5 -1°; C2-C4-O5-C6 -176°; C4-O5-C6-O7 -65°; O5-C6-O7-C8 -63° | 0.00
- 2: H18-N1-C2-O3 7°; N1-C2-C4-O5 -11°; C2-C4-O5-C6 -88°; C4-O5-C6-O7 -70°; O5-C6-O7-C8 -65° | 0.48
- 3: H18-N1-C2-O3 -170°; N1-C2-C4-O5 11°; C2-C4-O5-C6 87°; C4-O5-C6-O7 69°; O5-C6-O7-C8 66° | 0.78
- 4: H18-N1-C2-O3 -170°; N1-C2-C4-O5 9°; C2-C4-O5-C6 91°; C4-O5-C6-O7 69°; O5-C6-O7-C8 61° | 0.86
- 5: H18-N1-C2-O3 -177°; N1-C2-C4-O5 -6°; C2-C4-O5-C6 170°; C4-O5-C6-O7 -170°; O5-C6-O7-C8 67° | 1.77

NCCOCOCCl:

- 1: H9-N1-C2-C3 -61°; N1-C2-C3-O4 -62°; C2-C3-O4-C5 178°; C3-O4-C5-O6 -70°; O4-C5-O6-C7 -64° | 0.00
- 2: H9-N1-C2-C3 -65°; N1-C2-C3-O4 -59°; C2-C3-O4-C5 -88°; C3-O4-C5-O6 -72°; O4-C5-O6-C7 -64° | 0.96
- 3: H9-N1-C2-C3 74°; N1-C2-C3-O4 -177°; C2-C3-O4-C5 178°; C3-O4-C5-O6 69°; O4-C5-O6-C7 64° | 1.07
- 4: H9-N1-C2-C3 -67°; N1-C2-C3-O4 -58°; C2-C3-O4-C5 -102°; C3-O4-C5-O6 69°; O4-C5-O6-C7 66° | 1.17
- 5: H9-N1-C2-C3 -56°; N1-C2-C3-O4 61°; C2-C3-O4-C5 -175°; C3-O4-C5-O6 -73°; O4-C5-O6-C7 -178° | 2.40

NCCOCOCN:

- 1: H9-N1-C2-C3 -45°; N1-C2-C3-O4 83°; C2-C3-O4-C5 -88°; C3-O4-C5-O6 77°; O4-C5-O6-C7 66°; hydrogen bond N1-H···O6 2.05 Å | 0.00
- 2: H9-N1-C2-C3 73°; N1-C2-C3-O4 -178°; C2-C3-O4-C5 180°; C3-O4-C5-O6 -68°; O4-C5-O6-C7 -69° | 0.18
- 3: H9-N1-C2-C3 -65°; N1-C2-C3-O4 -61°; C2-C3-O4-C5 178°; C3-O4-C5-O6 -179°; O4-C5-O6-C7 -67° | 0.60
- 4: H9-N1-C2-C3 72°; N1-C2-C3-O4 -179°; C2-C3-O4-C5 90°; C3-O4-C5-O6 70°; O4-C5-O6-C7 67° | 0.62
- 5: H9-N1-C2-C3 -55°; N1-C2-C3-O4 62°; C2-C3-O4-C5 179°; C3-O4-C5-O6 68°; O4-C5-O6-C7 179° | 1.82

NCCOCOCO:

- 1: H9-N1-C2-C3 165°; N1-C2-C3-O4 45°; C2-C3-O4-C5 70°; C3-O4-C5-O6 -159°; O4-C5-O6-C7 59°; hydrogen bond O8-H···N1 1.90 Å | 0.00
- 2: H9-N1-C2-C3 175°; N1-C2-C3-O4 -62°; C2-C3-O4-C5 -85°; C3-O4-C5-O6 -71°; O4-C5-O6-C7 -66°; hydrogen bond O8-H···O4 2.21 Å | 0.05
- 3: H9-N1-C2-C3 52°; N1-C2-C3-O4 -59°; C2-C3-O4-C5 -85°; C3-O4-C5-O6 -71°; O4-C5-O6-C7 -65°; hydrogen bond O8-H···O4 2.21 Å | 0.26
- 4: H9-N1-C2-C3 61°; N1-C2-C3-O4 -65°; C2-C3-O4-C5 172°; C3-O4-C5-O6 178°; O4-C5-O6-C7 -63°; hydrogen bond O8-H···O4 2.11 Å | 1.21
- 5: H9-N1-C2-C3 61°; N1-C2-C3-O4 -64°; C2-C3-O4-C5 173°; C3-O4-C5-O6 67°; O4-C5-O6-C7 66° | 1.42